Conformers of C=CO[C@@H](/C=C/OC)CN, computed (isolated molecules, atoms numbered as in the SMILES, hydrogens last, ±0.004 eV)

conformer	shape	ΔE (eV)
1	C1-C2-O3-C4 -174°; C2-O3-C4-C5 72°; O3-C4-C5-C6 -118°; C5-C6-O7-C8 -1°; O3-C4-C9-N10 62°	0.000
2	C1-C2-O3-C4 174°; C2-O3-C4-C5 68°; O3-C4-C5-C6 -123°; C5-C6-O7-C8 0°; O3-C4-C9-N10 175°	0.037
3	C1-C2-O3-C4 -173°; C2-O3-C4-C5 76°; O3-C4-C5-C6 11°; C5-C6-O7-C8 -1°; O3-C4-C9-N10 61°	0.039
4	C1-C2-O3-C4 0°; C2-O3-C4-C5 158°; O3-C4-C5-C6 6°; C5-C6-O7-C8 0°; O3-C4-C9-N10 -58°	0.046
5	C1-C2-O3-C4 -8°; C2-O3-C4-C5 81°; O3-C4-C5-C6 10°; C5-C6-O7-C8 172°; O3-C4-C9-N10 65°	0.099